**Calculated geometry and vibrations (gas phase, Å, at the energy minimum)**

**CC(C)(C)[C@@]1(CNc2nnon2)CN[C@@H]2CN[C@@H](CN)[C@@H]2C1, C14H27N7O**

49
CC(C)(C)[C@@]1(CNc2nnon2)CN[C@@H]2CN[C@@H](CN)[C@@H]2C1 C14H27N7O
H -3.960 0.688 1.136
H -3.877 1.136 -1.689
C -2.231 0.072 -1.191
C 0.325 -1.093 0.771
H 2.878 -1.271 1.652
H 1.970 2.870 0.798
H 2.229 -0.250 2.942
C 2.972 0.483 -0.343
H 0.104 0.536 2.869
H 0.067 2.082 2.012
C 0.147 1.094 -0.524
H 0.332 -1.415 -1.318
H -1.953 2.709 0.816
C 2.799 -0.245 2.012
C -0.167 1.015 1.927
C -2.093 1.637 0.609
N -3.607 0.514 -0.935
H 0.560 2.106 -0.530
C -2.055 -0.266 -2.663
H -1.540 2.045 -1.405
O 0.794 -5.178 0.081
H -2.054 -0.828 -0.597
H 4.038 0.573 -0.131
C -1.370 1.240 -0.679
C 2.458 2.125 1.428
C 0.646 0.411 0.765
N 0.733 -5.085 -1.283
C -3.567 1.293 0.317
H -2.111 1.016 2.547
H 0.555 0.605 -1.407
N -1.595 0.812 1.701
H 2.791 -0.501 -0.770
H -2.974 -0.738 -3.021
H 2.723 1.238 -1.089
C 0.718 -3.134 -0.430
H 0.825 -1.576 1.606
H -1.124 -2.091 -2.834
H -4.189 2.181 0.225
N -0.873 -1.111 -2.886
N 0.686 -3.872 -1.608
N 0.771 -3.909 0.622
H 3.531 2.312 1.382
H -0.507 -0.971 -3.818
N 0.726 -1.783 -0.451
H -0.745 -1.214 0.941
H -1.925 0.662 -3.225
H 2.142 2.289 2.458
H 3.808 0.096 2.248
C 2.188 0.687 0.960

Vibrational wavenumbers, cm⁻¹: 14, 49, 62, 70, 78, 92, 115, 146, 151, 165, 194, 247, 251, 265, 271, 279, 287, 305, 316, 320, 336, 361, 369, 387, 401, 403, 415, 435, 450, 490, 509, 514, 556, 631, 632, 647, 724, 734, 759, 771, 774, 798, 805, 819, 846, 848, 881, 908, 911, 922, 933, 948, 952, 963, 984, 990, 1002, 1007, 1026, 1042, 1050, 1057, 1069, 1083, 1089, 1099, 1106, 1124, 1128, 1144, 1175, 1187, 1189, 1203, 1243, 1253, 1255, 1264, 1280, 1287, 1295, 1305, 1315, 1322, 1335, 1348, 1355, 1359, 1370, 1384, 1396, 1399, 1404, 1412, 1416, 1423, 1431, 1462, 1477, 1482, 1488, 1492, 1498, 1502, 1505, 1509, 1510, 1517, 1521, 1530, 1549, 1610, 1654, 1665, 2946, 2986, 2990, 3017, 3028, 3031, 3036, 3044, 3046, 3047, 3060, 3069, 3072, 3095, 3099, 3102, 3102, 3106, 3110, 3114, 3127, 3137, 3358, 3492, 3500, 3529, 3584
Zero-point energy: 1136 kJ/mol
Entropy at 298.15 K (vibrations below 60 cm^-1 counted as 60): 616.5 J/(mol K)
Rotational constants (GHz): 0.332, 0.246, 0.176

**CC(C)(C)[C@@]1(CNc2nnon2)CN[C@H]2CN[C@@H](CN)[C@@H]2C1, C14H27N7O**

49
CC(C)(C)[C@@]1(CNc2nnon2)CN[C@H]2CN[C@@H](CN)[C@@H]2C1 C14H27N7O
H 4.058 -0.846 2.296
N -3.719 -0.746 2.287
N 3.664 -0.741 1.373
C 2.858 0.505 1.292
H 0.235 0.038 -3.425
C -2.026 0.951 0.592
H -1.096 -1.151 1.574
C -1.443 1.633 -2.107
H 0.574 1.855 -0.055
H 0.228 -2.928 0.607
H 4.629 0.385 -0.597
H -1.909 0.873 1.673
N -3.366 0.481 0.282
H 2.947 -2.709 1.758
H -0.848 2.445 -1.685
H 3.039 2.519 0.590
C -0.941 0.257 -1.647
C -0.886 -1.237 0.497
H 1.998 -0.097 -0.531
H 3.023 -2.271 0.046
N 0.362 -1.977 0.285
H 0.840 -0.923 -2.073
N -5.883 -1.151 1.871
C 2.796 -1.898 1.046
H -2.489 1.814 -1.856
H 4.499 1.869 1.334
H 2.534 0.836 2.287
H -1.967 2.009 0.341
C 1.650 0.056 0.487
C 3.666 1.628 0.661
C -0.850 0.196 -0.070
H 1.075 -1.201 2.119
C -1.882 -0.816 -2.213
H -3.879 0.894 -0.475
H -1.448 -1.809 -2.097
N 4.097 1.244 -0.678
C 1.392 -1.320 1.066
C 0.406 0.923 0.491
H -1.712 -1.796 0.062
C 0.407 0.037 -2.347
O -4.866 -1.353 2.762
H 0.195 1.204 1.530
H -1.361 1.698 -3.192
C -4.111 -0.220 1.157
H -2.015 -0.640 -3.281
H -2.864 -0.814 -1.746
N -5.451 -0.476 0.903
H 4.715 1.943 -1.065
H 1.125 0.827 -2.131

Vibrational wavenumbers, cm⁻¹: 24, 37, 46, 51, 72, 92, 116, 135, 163, 180, 203, 232, 242, 263, 276, 278, 282, 304, 308, 322, 346, 363, 380, 389, 403, 406, 415, 418, 464, 475, 504, 514, 526, 590, 602, 627, 631, 647, 680, 743, 758, 771, 804, 808, 840, 869, 899, 901, 908, 915, 938, 946, 950, 957, 964, 972, 1003, 1019, 1033, 1045, 1049, 1055, 1058, 1072, 1099, 1106, 1123, 1139, 1149, 1164, 1177, 1183, 1198, 1204, 1217, 1240, 1250, 1259, 1264, 1272, 1287, 1296, 1312, 1326, 1337, 1356, 1361, 1377, 1386, 1398, 1399, 1403, 1409, 1423, 1427, 1431, 1441, 1447, 1453, 1480, 1482, 1490, 1492, 1503, 1504, 1511, 1513, 1521, 1523, 1525, 1541, 1566, 1642, 1677, 2889, 2950, 2971, 2986, 2995, 3028, 3031, 3034, 3038, 3051, 3057, 3061, 3091, 3099, 3099, 3102, 3107, 3111, 3112, 3134, 3137, 3140, 3493, 3508, 3567, 3586, 3659
Zero-point energy: 1134 kJ/mol
Entropy at 298.15 K (vibrations below 60 cm^-1 counted as 60): 621.7 J/(mol K)
Rotational constants (GHz): 0.528, 0.157, 0.140

**O=CCOc1cccc(S)c1, C8H8O2S**

19
O=CCOc1cccc(S)c1 C8H8O2S
H -0.353 2.358 0.422
C 2.046 -0.049 -1.504
C -0.521 1.314 0.645
H -2.467 -0.771 2.483
C -0.891 -1.382 1.163
H -2.023 3.158 1.838
S -2.564 2.052 2.356
C -1.509 0.909 1.530
O 1.725 -1.808 -3.092
H 0.315 -0.378 -2.859
C 0.109 -0.993 0.270
H -1.034 -2.435 1.362
H 2.535 -0.746 -0.822
O 1.223 0.877 -0.832
C -1.698 -0.452 1.794
C 1.288 -0.814 -2.571
C 0.285 0.364 0.019
H 0.720 -1.746 -0.201
H 2.815 0.542 -1.999

Vibrational wavenumbers, cm⁻¹: 37, 56, 127, 128, 180, 194, 218, 298, 350, 381, 437, 448, 542, 584, 613, 692, 696, 751, 779, 867, 875, 879, 940, 983, 1011, 1055, 1106, 1108, 1117, 1138, 1194, 1252, 1275, 1318, 1348, 1364, 1408, 1474, 1482, 1513, 1626, 1646, 1789, 2719, 2944, 3054, 3114, 3190, 3197, 3205, 3223
Zero-point energy: 370 kJ/mol
Entropy at 298.15 K (vibrations below 60 cm^-1 counted as 60): 429.9 J/(mol K)
Rotational constants (GHz): 2.603, 0.447, 0.400